# Isomers (computed, isolated molecules, 298.15 K, ±0.01 eV)

## C12H12N2O

isomer: relative enthalpy (eV)
- C/N=C(\Cc1ccco1)c1ccncc1: 0.000
- C/N=C(/Cc1ccco1)c1ccncc1: 0.041

## C8H15NOSi

- C=C[C@@H]1NC(=O)[C@@H]1[Si](C)(C)C: 0.064
- C=C[C@@H]1NC(=O)[C@H]1[Si](C)(C)C: 0.000

## C9H13NO2

- C#C[C@@H]1CCC[C@@H](NC(C)=O)O1: 0.000
- C#C[C@@H]1CCC[C@H](NC(C)=O)O1: 0.029